Molecules relaxed and distorted: calculated positions (bohr); atoms in the order of the SMILES, hydrogens last

# COCCC=C=CP(C)C

Relaxed:
atom x y z
C1 -3.707 -3.402 1.206
O2 -1.045 -3.474 1.102
C3 -0.178 -4.501 -1.201
C4 2.648 -4.126 -1.362
C5 3.428 -1.398 -1.647
C6 1.831 0.455 -2.019
C7 0.102 2.211 -2.221
P8 -1.551 3.586 0.469
C9 -0.511 6.886 0.146
C10 0.490 2.550 3.058
H11 -4.470 -2.200 -0.294
H12 -4.514 -5.297 1.028
H13 -4.229 -2.612 3.026
H14 -0.642 -6.518 -1.292
H15 -1.117 -3.557 -2.789
H16 3.518 -4.900 0.342
H17 3.382 -5.222 -2.952
H18 5.430 -0.978 -1.541
H19 -0.534 2.802 -4.080
H20 -1.251 7.982 1.723
H21 -1.275 7.683 -1.592
H22 1.545 7.039 0.113
H23 0.355 0.504 3.235
H24 -0.169 3.419 4.804
H25 2.458 3.068 2.731

0.0712 hartree higher:
atom x y z
C1 -3.668 -3.297 1.208
O2 -0.963 -3.544 1.148
C3 -0.204 -4.402 -1.356
C4 2.562 -4.010 -1.392
C5 3.434 -1.529 -1.556
C6 1.781 0.369 -1.944
C7 0.177 2.167 -2.104
P8 -1.605 3.695 0.523
C9 -0.618 6.887 0.153
C10 0.565 2.520 2.951
H11 -4.386 -2.261 -0.370
H12 -4.631 -5.464 1.007
H13 -4.271 -2.632 3.105
H14 -0.701 -6.585 -1.352
H15 -0.980 -3.517 -2.825
H16 3.592 -4.902 0.314
H17 3.288 -5.164 -2.973
H18 5.644 -1.085 -1.520
H19 -0.360 2.867 -4.039
H20 -1.318 7.916 1.599
H21 -1.338 7.711 -1.628
H22 1.548 7.057 0.132
H23 0.396 0.492 3.149
H24 -0.216 3.303 4.860
H25 2.383 3.096 2.718

# C=Cc1cc[nH]n1

0.0653 hartree higher:
atom x y z
C1 -0.729 3.445 -3.006
C2 1.090 2.198 -1.779
C3 0.658 0.113 -0.037
C4 -1.259 -1.140 0.826
C5 -0.929 -2.901 2.379
N6 1.617 -2.777 2.562
N7 2.630 -0.960 1.111
H8 -2.701 2.969 -2.775
H9 -0.278 4.978 -4.273
H10 3.052 2.713 -2.037
H11 -3.523 -0.610 0.099
H12 -2.010 -4.265 3.428
H13 2.761 -3.850 3.621

Relaxed:
atom x y z
C1 -0.729 3.445 -3.006
C2 1.090 2.198 -1.779
C3 0.658 0.113 -0.037
C4 -1.635 -1.052 0.704
C5 -0.929 -2.901 2.379
N6 1.617 -2.777 2.562
N7 2.630 -0.960 1.111
H8 -2.701 2.969 -2.775
H9 -0.278 4.978 -4.273
H10 3.052 2.713 -2.037
H11 -3.523 -0.610 0.099
H12 -2.010 -4.265 3.428
H13 2.761 -3.850 3.621